# Calculated reaction energies (gas phase, 298.15 K, machine-learned potential, ±0.03 eV)

reaction,type,reaction enthalpy (eV),Gibbs energy of reaction (eV)
CC1CC1OC(F)(F)F + [H][H] -> CCCCOC(F)(F)F,opening of the three-membered ring with hydrogen,-1.574,-1.246
CC1CC1OC(F)(F)F + ClCl -> CC1CC1(Cl)OC(F)(F)F + Cl,chlorination of a saturated carbon,-1.142,-1.101
CC(C)C(O)C=CCl + BrBr -> CC(C)C(O)C(Br)C(Cl)Br,addition of bromine to the C=C bond,-1.019,-0.494
CC(C)C(O)C=CCl + C -> C=CCl + CC(C)C(C)O,exchange of groups with methane,0.213,0.140
C=CCCPS + Cl -> SPCCCCCl,addition of hydrogen chloride to the C=C bond,-0.594,-0.133
C=CCCPS + O -> CC(O)CCPS,addition of water to the C=C bond,-0.529,-0.048
CC1(N)OCCO1 + ClCl -> NC1(CCl)OCCO1 + Cl,chlorination of a saturated carbon,-1.155,-1.133
CC1(N)OCCO1 + ClCl -> CC1(N)OCC(Cl)O1 + Cl,chlorination of a saturated carbon,-1.430,-1.403
C=NC(=O)CC(F)(F)F + ClCl -> C=NC(=O)C(Cl)C(F)(F)F + Cl,chlorination of a saturated carbon,-0.934,-0.906
C=NC(=O)CC(F)(F)F + C -> C=NC(=O)CC + FC(F)F,exchange of groups with methane,0.255,0.172
NCOC(=O)CC1CC1 + C -> CCC1CC1 + NCOC=O,exchange of groups with methane,0.395,0.312
NCOC(=O)CC1CC1 + [H][H] -> CC(C)CC(=O)OCN,opening of the three-membered ring with hydrogen,-1.671,-1.315
CP(C)NCC(=O)O -> CNP(C)C + O=C=O,loss of carbon dioxide,-0.231,-0.704
CP(C)NCC(=O)O + ClCl -> CP(CCl)NCC(=O)O + Cl,chlorination of a saturated carbon,-1.170,-1.158
C=CN(C)CC(=O)OC + Br -> COC(=O)CN(C)CCBr,addition of hydrogen bromide to the C=C bond,-0.464,0.011
C=CN(C)CC(=O)OC + O -> COC(=O)CN(C)C(C)O,addition of water to the C=C bond,-0.476,0.028
OCCn1nnnc1F + C -> CCO + Cn1nnnc1F,exchange of groups with methane,0.228,0.087
OCCn1nnnc1F + C -> CCn1nnnc1F + CO,exchange of groups with methane,0.255,0.139
C#CCC(O)C=C + ClCl -> C#CC(Cl)C(O)C=C + Cl,chlorination of a saturated carbon,-1.125,-1.110
C#CCC(O)C=C + [H][H] -> C#CCC(O)CC,hydrogenation of the C=C bond,-1.374,-1.003
CC(=O)c1cccnn1 + C#N -> CC(O)(C#N)c1cccnn1,addition of hydrogen cyanide to the carbonyl group,-0.403,0.108
CC(=O)c1cccnn1 + ClCl -> CC(=O)c1cc(Cl)cnn1 + Cl,chlorination of the aromatic ring,-1.212,-1.189
CSc1nnsn1 + ClCl -> ClCSc1nnsn1 + Cl,chlorination of a saturated carbon,-1.051,-1.025
CSc1nnsn1 + OO -> CS(=O)c1nnsn1 + O,oxidation of the sulfur atom with hydrogen peroxide,-1.836,-1.784